**Reaction enthalpies from bond strengths (calculated, gas phase, 298.15 K, bond dissociation enthalpies in kJ/mol, from a machine-learned potential, ±2 kJ/mol)**

O=C(CO)Nc1cccc([N+](=O)[O-])c1 + hydrogen ([H][H]) → O=C(CO)Nc1ccccc1 + O=[NH+][O-]
Broken: C-N in O=C(CO)Nc1cccc([N+](=O)[O-])c1 307.9, H-H in hydrogen ([H][H]) 435.4
Formed: C-H in O=C(CO)Nc1ccccc1 471.3, N-H in O=[NH+][O-] 294.5
ΔH = 743.3 - 765.8 = -22.5 kJ/mol